Distorted molecules, calculated forces (kcal/mol/Å, ±0.2) and positions (Å). Atoms in the order of the SMILES, hydrogens last

# C=CC/C=C/OC(C=C)C=C

Energy above the relaxed shape: 163.5 kcal/mol

atom Fx Fy Fz x y z
C1 -16.4 4.6 -13.6 1.459 -2.581 3.310
C2 34.2 20.2 -74.4 1.688 -1.829 2.250
C3 80.7 7.7 56.6 1.184 -2.185 0.706
C4 27.4 36.4 -39.1 0.402 -1.091 0.146
C5 62.4 -94.4 37.3 0.852 -0.428 -0.981
O6 -83.9 73.3 13.9 0.398 0.559 -1.642
C7 30.8 -152.2 -81.9 -1.032 1.036 -1.080
C8 -166.8 112.5 -185.8 -1.447 1.604 -2.272
C9 276.7 -222.8 368.9 -2.846 1.401 -2.858
C10 422.3 -28.7 3.0 -1.037 1.869 -0.018
C11 -39.9 -53.8 -91.0 0.257 2.307 0.541
H12 -4.3 -8.2 5.6 0.783 -3.408 3.221
H13 9.7 -1.7 22.9 1.828 -2.274 4.248
H14 -43.9 -31.1 0.5 2.508 -0.993 2.278
H15 -39.5 4.0 8.1 2.195 -2.370 0.184
H16 -7.7 -24.9 4.6 0.614 -3.078 0.739
H17 -13.3 10.3 -11.2 -0.327 -0.742 0.857
H18 -35.0 -0.3 34.4 1.800 -0.769 -1.566
H19 25.5 34.7 -1.1 -1.627 0.039 -0.934
H20 -12.3 -64.1 43.4 -0.956 2.583 -2.820
H21 1.8 27.3 -38.8 -3.341 0.616 -2.184
H22 -154.4 190.8 -258.9 -3.232 1.862 -3.470
H23 -284.1 135.0 146.1 -1.715 2.236 0.367
H24 -56.9 -3.7 13.5 1.312 2.080 0.093
H25 -12.8 29.2 37.1 0.359 3.000 1.300

Bond to hydrogen, length, relaxed length, force on H away from its neighbour:
C1–H12 1.072 1.083 8.6
C1–H13 1.054 1.080 23.3
C2–H14 1.171 1.085 -52.9
C3–H15 1.153 1.093 -39.0
C3–H16 1.060 1.093 25.3
C4–H17 1.076 1.082 4.9
C5–H18 1.165 1.082 -45.7
C7–H19 1.170 1.094 -42.7
C8–H20 1.225 1.083 -75.6
C9–H21 1.147 1.082 -42.3
C9–H22 0.858 1.081 356.7
C10–H23 0.862 1.084 346.3
C11–H24 1.168 1.081 -55.8
C11–H25 1.033 1.080 45.6

# C=CC/C=C/C(=O)C[SiH3]

Energy above the relaxed shape: 63.5 kcal/mol

atom Fx Fy Fz x y z
C1 125.4 44.2 -68.1 0.641 -0.757 2.662
C2 -119.3 -54.1 65.1 1.955 -0.341 2.189
C3 15.8 -57.7 -103.6 2.206 0.254 0.909
C4 82.4 302.8 128.5 1.018 0.042 -0.184
C5 4.7 -12.5 8.5 0.423 1.230 -0.589
C6 21.6 66.3 -16.1 -0.702 1.313 -1.537
O7 19.7 -52.7 24.4 -1.189 2.425 -1.885
C8 -50.3 -116.9 2.0 -1.108 0.092 -2.119
Si9 -3.8 7.5 -34.0 -2.624 -0.639 -0.991
H10 -10.1 -15.7 34.6 0.617 -1.319 3.533
H11 -18.5 0.8 -2.9 -0.173 -0.624 1.996
H12 12.1 1.3 7.9 2.774 -0.565 2.834
H13 -39.6 24.9 28.3 3.139 -0.301 0.393
H14 -3.4 21.2 -6.3 2.528 1.266 0.996
H15 -55.0 -209.3 -88.3 0.782 -0.738 -0.584
H16 8.6 -21.4 13.5 0.678 2.271 -0.321
H17 -21.3 57.9 5.6 -0.441 -0.888 -2.203
H18 0.0 7.3 -20.7 -1.673 0.203 -3.018
H19 3.9 22.1 -3.5 -3.117 -1.993 -1.505
H20 10.3 1.1 27.4 -2.118 -1.032 0.275
H21 16.6 -17.1 -2.4 -3.734 0.411 -0.882

Bond to hydrogen, length, relaxed length, force on H away from its neighbour:
C1–H10 1.037 1.080 37.8
C1–H11 1.060 1.081 16.1
C2–H12 1.066 1.084 13.8
C3–H13 1.202 1.094 -54.4
C3–H14 1.066 1.092 18.6
C4–H15 0.908 1.085 233.0
C5–H16 1.105 1.084 -14.9
C8–H17 1.188 1.090 -60.1
C8–H18 1.068 1.090 18.2
Si9–H19 1.530 1.475 -19.6
Si9–H20 1.419 1.477 27.8
Si9–H21 1.532 1.473 -23.9